**Calculated bond strengths (isolated molecules, 298.15 K, machine-learned potential, ±0.5 kcal/mol)**

**CC=CC(=O)CN(C)C**

bond: radicals formed | bond dissociation enthalpy (kcal/mol)
C-H: CC=[C]C(=O)CN(C)C + [H] | 109.9
C-H: C[C]=CC(=O)CN(C)C + [H] | 107.7
C-C: [CH3] + [CH]=CC(=O)CN(C)C | 102.4
C-C: [CH]=CC + CN(C)C[C]=O | 95.5
C-H: [CH2]N(C)CC(=O)C=CC + [H] | 92.9
C-H: [CH2]C=CC(=O)CN(C)C + [H] | 84.3
C-N: CC=CC(=O)C[N]C + [CH3] | 79.2
C-H: CC=CC(=O)[CH]N(C)C + [H] | 76.6
C-C: CC=C[C]=O + [CH2]N(C)C | 74.0
C-N: [CH2]C(=O)C=CC + C[N]C | 72.8

**N#CC(O)(O)CCO**

O-H: N#CC([O])(O)CCO + [H] | 111.6
C-C: [C]#N + OCC[C](O)O | 111.1
O-H: N#CC(O)(O)CC[O] + [H] | 106.5
C-H: N#CC(O)(O)[CH]CO + [H] | 103.4
C-O: [CH2]CC(O)(O)C#N + [OH] | 96.9
C-H: N#CC(O)(O)C[CH]O + [H] | 96.1
C-C: [CH2]C(O)(O)C#N + [CH2]O | 92.2
C-O: N#C[C](O)CCO + [OH] | 88.2
C-C: N#C[C](O)O + [CH2]CO | 86.0